Reaction enthalpies from bond strengths, computed (isolated molecules, 298.15 K, bond dissociation enthalpies in kJ/mol, ±2 kJ/mol)

N#Cc1ccc(C=CCC=O)cc1 + CCl (chloromethane) → CC#N (acetonitrile) + O=CCC=Cc1ccc(Cl)cc1
Broken: C-C in N#Cc1ccc(C=CCC=O)cc1 561.8, C-Cl in CCl (chloromethane) 349.7
Formed: C-C in CC#N (acetonitrile) 511.7, C-Cl in O=CCC=Cc1ccc(Cl)cc1 406.9
ΔH = 911.5 - 918.6 = -7.1 kJ/mol

Fc1cccc(NCC2CC2)c1 + N (ammonia) → NNc1cccc(F)c1 + CC1CC1 (methylcyclopropane)
Broken: N-C in Fc1cccc(NCC2CC2)c1 301.8, N-H in N (ammonia) 448.6
Formed: N-N in NNc1cccc(F)c1 230.3, C-H in CC1CC1 (methylcyclopropane) 412.2
ΔH = 750.4 - 642.5 = 107.9 kJ/mol